## Bond dissociation enthalpy by substituent, computed (isolated molecules, 298.15 K, machine-learned potential, ±2 kJ/mol)

substituent,molecule,product,bond dissociation enthalpy (kJ/mol)
hydroxy,NCC(=O)OCO,NC[C]=O + [O]CO,412
formyl,NCC(=O)OCC=O,NC[C]=O + [O]CC=O,417
methylthio,CSCOC(=O)CN,CSC[O] + NC[C]=O,404
phenyl,NCC(=O)OCc1ccccc1,NC[C]=O + [O]Cc1ccccc1,417
chloro,NCC(=O)OCCl,NC[C]=O + [O]CCl,395

substituent,molecule,product,bond dissociation enthalpy (kJ/mol)
dimethoxyphosphoryl,COP(=O)(OC)c1cccc(CC(C)=O)c1,COP(=O)(OC)c1cc[c]c(CC(C)=O)c1 + [H],472
hydroperoxy,CC(=O)Cc1cccc(OO)c1,CC(=O)Cc1[c]ccc(OO)c1 + [H],476
methoxymethyl,COCc1cccc(CC(C)=O)c1,COCc1cc[c]c(CC(C)=O)c1 + [H],472
bromo,CC(=O)Cc1cccc(Br)c1,CC(=O)Cc1[c]ccc(Br)c1 + [H],475
chloromethyl,CC(=O)Cc1cccc(CCl)c1,CC(=O)Cc1[c]ccc(CCl)c1 + [H],473

substituent,molecule,product,bond dissociation enthalpy (kJ/mol)
dimethylamino,CCCC(=O)c1cccc(N(C)C)c1,CCCC(=O)c1[c]ccc(N(C)C)c1 + [H],472
fluoro,CCCC(=O)c1cccc(F)c1,CCCC(=O)c1[c]ccc(F)c1 + [H],472
ethynyl,C#Cc1cccc(C(=O)CCC)c1,C#Cc1cc[c]c(C(=O)CCC)c1 + [H],470
ethyl,CCCC(=O)c1cccc(CC)c1,CCCC(=O)c1[c]ccc(CC)c1 + [H],468
carbamoyl,CCCC(=O)c1cccc(C(N)=O)c1,CCCC(=O)c1[c]ccc(C(N)=O)c1 + [H],469